## Electron affinities of radicals, calculated (isolated molecules, 298.15 K, machine-learned potential, ±0.5 kcal/mol)

radical	anion	electron affinity (kcal/mol)
[O]C(=O)N(F)Oc1ccccc1	O=C([O-])N(F)Oc1ccccc1	102.5